Calculated reaction enthalpies from bond strengths (isolated molecules, 298.15 K, bond dissociation enthalpies in kcal/mol, from a machine-learned potential, ±0.6 kcal/mol):

C=Cc1cccc(OCC(=O)OC)c1 + hydrogen bromide (Br) -> bromomethane (CBr) + C=Cc1cccc(OCC(=O)O)c1; broken C-O in C=Cc1cccc(OCC(=O)OC)c1 89.3, Br-H in hydrogen bromide (Br) 87.2; formed C-Br in bromomethane (CBr) 70.2, O-H in C=Cc1cccc(OCC(=O)O)c1 110.3; ΔH 176.5 - 180.5 = -4.0 kcal/mol